## Calculated heats of reaction (gas phase, 298.15 K, from a machine-learned potential, ±0.03 eV)

| reaction | heat of reaction (eV) | Gibbs energy of reaction (eV) |
| --- | --- | --- |
| N#CCN(B(O)O)C(=O)O + C (methane) = C#N (hydrogen cyanide) + CCN(B(O)O)C(=O)O | 0.187 | 0.174 |
| N#CCN(B(O)O)C(=O)O + CN (methylamine) = CNC(=O)N(CC#N)B(O)O + O (water) | -0.109 | -0.097 |
| N#CCN(B(O)O)C(=O)O + O (water) = N#CCNB(O)O + O=C(O)O | 0.369 | 0.280 |
| N#CCN(B(O)O)C(=O)O + ClCl (chlorine) = N#CC(Cl)N(B(O)O)C(=O)O + Cl (hydrogen chloride) | -0.966 | -0.933 |
| O=C(Cc1cnsc1)c1ccc2nnccc2c1 + NO (hydroxylamine) = ON=C(Cc1cnsc1)c1ccc2nnccc2c1 + O (water) | -0.403 | -0.341 |
| O=C(Cc1cnsc1)c1ccc2nnccc2c1 + CO (methanol) = COC(O)(Cc1cnsc1)c1ccc2nnccc2c1 | -0.470 | 0.098 |
| O=C(Cc1cnsc1)c1ccc2nnccc2c1 + C (methane) = CC(=O)c1ccc2nnccc2c1 + Cc1cnsc1 | 0.057 | -0.102 |
| O=C(Cc1cnsc1)c1ccc2nnccc2c1 + ClCl (chlorine) = O=C(Cc1cnsc1)c1cc2ccnnc2cc1Cl + Cl (hydrogen chloride) | -1.088 | -1.061 |
| C=CCOC(=O)C(N)F + ClCl (chlorine) = C=CC(Cl)OC(=O)C(N)F + Cl (hydrogen chloride) | -1.219 | -1.177 |
| C=CCOC(=O)C(N)F + [H][H] (hydrogen) = CCCOC(=O)C(N)F | -1.388 | -1.006 |
| C=CCOC(=O)C(N)F + BrBr (bromine) = NC(F)C(=O)OCC(Br)CBr | -1.236 | -0.711 |
| C=CCOC(=O)C(N)F + O (water) = CC(O)COC(=O)C(N)F | -0.619 | -0.123 |
| FC(F)c1csnn1 + C (methane) = Cc1csnn1 + FCF | 0.103 | 0.017 |
| FC(F)c1csnn1 + O[N+](=O)[O-] (nitric acid) = O=[N+]([O-])c1snnc1C(F)F + O (water) | -0.647 | -0.576 |
| FC(F)c1csnn1 + ClCl (chlorine) = FC(F)c1nnsc1Cl + Cl (hydrogen chloride) | -0.945 | -0.920 |
| FC(F)c1csnn1 + ClCl (chlorine) = FC(F)(Cl)c1csnn1 + Cl (hydrogen chloride) | -1.193 | -1.152 |